Relaxed molecules: calculated positions (Å); atoms in the order of the SMILES, hydrogens last

26
C10H12O4
O -3.866 -0.845 1.314
C -4.008 0.093 0.585
O -5.134 0.837 0.539
C -2.997 0.642 -0.386
O -1.910 -0.237 -0.465
C -0.863 0.281 -1.240
O -0.260 1.398 -0.656
C 0.417 1.092 0.565
C 1.593 0.177 0.359
C 2.602 0.528 -0.540
C 3.686 -0.315 -0.745
C 3.775 -1.518 -0.048
C 2.776 -1.874 0.846
C 1.685 -1.031 1.044
H -5.738 0.457 1.187
H -3.480 0.771 -1.359
H -2.694 1.632 -0.033
H -1.227 0.624 -2.211
H -0.158 -0.541 -1.356
H 0.743 2.057 0.948
H -0.280 0.650 1.280
H 2.525 1.460 -1.084
H 4.460 -0.037 -1.446
H 4.619 -2.174 -0.209
H 2.837 -2.810 1.385
H 0.896 -1.315 1.728

SMILES: O=C(O)COCOCc1ccccc1

---

25
C10H11FN2O
C -0.454 1.138 -4.386
C -1.024 0.874 -3.016
O -2.214 0.700 -2.824
N -0.123 0.846 -1.996
C -0.538 0.647 -0.649
C -0.483 1.736 0.359
N 0.534 0.679 0.312
C 0.546 -0.292 1.342
C 0.615 0.104 2.675
C 0.701 -0.844 3.688
C 0.714 -2.182 3.345
F 0.792 -3.105 4.321
C 0.647 -2.604 2.030
C 0.565 -1.649 1.024
H 0.634 1.148 -4.403
H -0.827 2.099 -4.733
H -0.821 0.374 -5.066
H 0.851 1.025 -2.155
H -1.317 -0.095 -0.542
H -0.138 2.716 0.065
H -1.200 1.696 1.170
H 0.608 1.158 2.919
H 0.753 -0.555 4.727
H 0.660 -3.660 1.803
H 0.516 -1.955 -0.011

SMILES: CC(=O)N[C@@H]1CN1c1ccc(F)cc1